## Conformers, calculated (gas phase, atoms numbered as in the SMILES, hydrogens last, ±0.1 kcal/mol)

### C1CC[C@H]2[C@H](C1)C[C@@H]2CNC1CC1

{"conformer": "1", "shape": "C7-C8-C9-N10 -172°; C8-C9-N10-C11 178°; C9-N10-C11-C12 88°", "delta_e_kcal_per_mol": 0.00}
{"conformer": "2", "shape": "C7-C8-C9-N10 70°; C8-C9-N10-C11 -180°; C9-N10-C11-C12 -157°", "delta_e_kcal_per_mol": 0.26}
{"conformer": "3", "shape": "C7-C8-C9-N10 -171°; C8-C9-N10-C11 180°; C9-N10-C11-C12 -89°", "delta_e_kcal_per_mol": 0.28}
{"conformer": "4", "shape": "C7-C8-C9-N10 -166°; C8-C9-N10-C11 -62°; C9-N10-C11-C12 -152°", "delta_e_kcal_per_mol": 0.55}

### O=C1[C@@H](Oc2ccccc2)CC[C@@H]1C(F)F

{"conformer": "1", "shape": "C2-C3-O4-C5 -82°; C3-O4-C5-C6 -170°; C12-C13-C14-F15 67°", "delta_e_kcal_per_mol": 0.00}
{"conformer": "2", "shape": "C2-C3-O4-C5 -90°; C3-O4-C5-C6 18°; C12-C13-C14-F15 -57°", "delta_e_kcal_per_mol": 0.42}
{"conformer": "3", "shape": "C2-C3-O4-C5 -166°; C3-O4-C5-C6 -179°; C12-C13-C14-F15 -55°", "delta_e_kcal_per_mol": 1.06}
{"conformer": "4", "shape": "C2-C3-O4-C5 -173°; C3-O4-C5-C6 -175°; C12-C13-C14-F15 -51°", "delta_e_kcal_per_mol": 1.28}
{"conformer": "5", "shape": "C2-C3-O4-C5 -91°; C3-O4-C5-C6 -67°; C12-C13-C14-F15 -56°", "delta_e_kcal_per_mol": 2.27}

### O=C1[C@@H](Oc2ccccc2)CC[C@H]1C(F)F

{"conformer": "1", "shape": "C2-C3-O4-C5 -86°; C3-O4-C5-C6 13°; C12-C13-C14-F15 -65°", "delta_e_kcal_per_mol": 0.00}
{"conformer": "2", "shape": "C2-C3-O4-C5 -88°; C3-O4-C5-C6 -164°; C12-C13-C14-F15 -68°", "delta_e_kcal_per_mol": 0.05}
{"conformer": "3", "shape": "C2-C3-O4-C5 -80°; C3-O4-C5-C6 -173°; C12-C13-C14-F15 -61°", "delta_e_kcal_per_mol": 0.89}
{"conformer": "4", "shape": "C2-C3-O4-C5 -171°; C3-O4-C5-C6 -179°; C12-C13-C14-F15 52°", "delta_e_kcal_per_mol": 1.01}

### CC#C/C(=C\CC(C)=O)C1CC1

{"conformer": "1", "shape": "C4-C5-C6-C7 -104°; C5-C6-C7-C8 84°; C3-C4-C10-C11 155°", "delta_e_kcal_per_mol": 0.00}
{"conformer": "2", "shape": "C4-C5-C6-C7 105°; C5-C6-C7-C8 -82°; C3-C4-C10-C11 154°", "delta_e_kcal_per_mol": 0.09}
{"conformer": "3", "shape": "C4-C5-C6-C7 -104°; C5-C6-C7-C8 82°; C3-C4-C10-C11 -85°", "delta_e_kcal_per_mol": 0.11}
{"conformer": "4", "shape": "C4-C5-C6-C7 -130°; C5-C6-C7-C8 173°; C3-C4-C10-C11 81°", "delta_e_kcal_per_mol": 0.47}
{"conformer": "5", "shape": "C4-C5-C6-C7 98°; C5-C6-C7-C8 42°; C3-C4-C10-C11 -154°", "delta_e_kcal_per_mol": 1.46}

### NC(=O)[C@@H](O)/C=C/CCO

{"conformer": "1", "shape": "H11-N1-C2-O3 -3°; N1-C2-C4-O5 -164°; C2-C4-O5-H14 -16°; C2-C4-C6-C7 103°; C6-C7-C8-C9 106°; hydrogen bond N1-H···O10 2.25 Å; hydrogen bond O5-H···O3 1.99 Å", "delta_e_kcal_per_mol": 0.00}
{"conformer": "2", "shape": "H11-N1-C2-O3 -5°; N1-C2-C4-O5 -164°; C2-C4-O5-H14 -16°; C2-C4-C6-C7 103°; C6-C7-C8-C9 112°; hydrogen bond N1-H···O10 2.25 Å; hydrogen bond O5-H···O3 1.99 Å", "delta_e_kcal_per_mol": 0.01}
{"conformer": "3", "shape": "H11-N1-C2-O3 3°; N1-C2-C4-O5 11°; C2-C4-O5-H14 175°; C2-C4-C6-C7 101°; C6-C7-C8-C9 95°; hydrogen bond O10-H···O3 2.14 Å", "delta_e_kcal_per_mol": 0.86}
{"conformer": "4", "shape": "H11-N1-C2-O3 -5°; N1-C2-C4-O5 -173°; C2-C4-O5-H14 -9°; C2-C4-C6-C7 115°; C6-C7-C8-C9 -114°; hydrogen bond O5-H···O3 1.97 Å", "delta_e_kcal_per_mol": 2.53}
{"conformer": "5", "shape": "H11-N1-C2-O3 -169°; N1-C2-C4-O5 -173°; C2-C4-O5-H14 -8°; C2-C4-C6-C7 114°; C6-C7-C8-C9 -111°; hydrogen bond O5-H···O3 1.96 Å", "delta_e_kcal_per_mol": 2.64}

### NC(=O)[C@@H](O)/C=C\CCO

{"conformer": "1", "shape": "H11-N1-C2-O3 -178°; N1-C2-C4-O5 179°; C2-C4-O5-H14 -1°; C2-C4-C6-C7 112°; C6-C7-C8-C9 -112°; hydrogen bond N1-H···O10 1.98 Å; hydrogen bond O5-H···O3 1.93 Å", "delta_e_kcal_per_mol": 0.00}
{"conformer": "2", "shape": "H11-N1-C2-O3 -179°; N1-C2-C4-O5 -3°; C2-C4-O5-H14 169°; C2-C4-C6-C7 115°; C6-C7-C8-C9 -85°; hydrogen bond O10-H···O3 1.87 Å", "delta_e_kcal_per_mol": 0.35}
{"conformer": "3", "shape": "H11-N1-C2-O3 -172°; N1-C2-C4-O5 -172°; C2-C4-O5-H14 -13°; C2-C4-C6-C7 138°; C6-C7-C8-C9 82°; hydrogen bond O5-H···O3 1.98 Å; hydrogen bond O10-H···O5 2.08 Å", "delta_e_kcal_per_mol": 2.42}
{"conformer": "4", "shape": "H11-N1-C2-O3 -5°; N1-C2-C4-O5 -165°; C2-C4-O5-H14 -20°; C2-C4-C6-C7 -64°; C6-C7-C8-C9 -106°; hydrogen bond O5-H···O3 1.98 Å; hydrogen bond O10-H···O5 1.94 Å", "delta_e_kcal_per_mol": 2.91}
{"conformer": "5", "shape": "H11-N1-C2-O3 -15°; N1-C2-C4-O5 173°; C2-C4-O5-H14 -3°; C2-C4-C6-C7 -69°; C6-C7-C8-C9 109°; hydrogen bond O5-H···O3 1.98 Å; hydrogen bond O10-H···O3 2.19 Å", "delta_e_kcal_per_mol": 3.97}